## Electron affinities of radicals, calculated (isolated molecules, 298.15 K, machine-learned potential, ±2 kJ/mol)

radical,anion,electron affinity (kJ/mol)
CC(=O)CC([NH])CS(C)(=O)=O,CC(=O)CC([NH-])CS(C)(=O)=O,172
[CH2]C(=O)OC(C)CCSC,[CH2-]C(=O)OC(C)CCSC,192
CC(=O)CC(N)[CH]S(C)(=O)=O,CC(=O)CC(N)[CH-]S(C)(=O)=O,217
NCNS(=O)(=O)[CH]CO,NCNS(=O)(=O)[CH-]CO,220
[CH2]S(=O)(=O)CC(N)CC(C)=O,[CH2-]S(=O)(=O)CC(N)CC(C)=O,237
CC(=O)[CH]C(N)CS(C)(=O)=O,CC(=O)[CH-]C(N)CS(C)(=O)=O,239
[CH2]C(=O)CC(N)CS(C)(=O)=O,[CH2-]C(=O)CC(N)CS(C)(=O)=O,244
NC[N]S(=O)(=O)CCO,NC[N-]S(=O)(=O)CCO,331